Heats of reaction, calculated (isolated molecules, 298.15 K, ±0.9 kcal/mol):

reaction: heat of reaction (kcal/mol) | ΔG (kcal/mol)
CC(=O)c1ccc2ccc(CN)cc2n1 + ClCl ⇌ NCc1ccc2ccc(C(=O)CCl)nc2c1 + Cl: -24.5 | -23.8
CC(=O)c1ccc2ccc(CN)cc2n1 + ClCl ⇌ CC(=O)c1ccc2cc(Cl)c(CN)cc2n1 + Cl: -29.3 | -28.4
CC(=O)c1ccc2ccc(CN)cc2n1 + ClCl ⇌ CC(=O)c1ccc2c(Cl)cc(CN)cc2n1 + Cl: -29.1 | -28.5
CC(=O)c1ccc2ccc(CN)cc2n1 + CO ⇌ COC(C)(O)c1ccc2ccc(CN)cc2n1: -9.2 | 4.4
C#CNC(=S)NS(C)=O + [H][H] ⇌ C=CNC(=S)NS(C)=O: -48.2 | -38.9
C#CNC(=S)NS(C)=O + ClCl ⇌ C#CNC(=S)NS(=O)CCl + Cl: -23.5 | -22.9
FC(F)(F)Oc1nccc(C(F)(F)F)n1 + ClCl ⇌ FC(F)(F)Oc1nc(Cl)cc(C(F)(F)F)n1 + Cl: -29.2 | -28.6
FC(F)(F)Oc1nccc(C(F)(F)F)n1 + ClCl ⇌ FC(F)(F)Oc1ncc(Cl)c(C(F)(F)F)n1 + Cl: -23.0 | -22.3
FC(F)(F)Oc1nccc(C(F)(F)F)n1 + O[N+](=O)[O-] ⇌ O=[N+]([O-])c1cc(C(F)(F)F)nc(OC(F)(F)F)n1 + O: -22.9 | -21.5
FC(F)(F)Oc1nccc(C(F)(F)F)n1 + O[N+](=O)[O-] ⇌ O=[N+]([O-])c1cnc(OC(F)(F)F)nc1C(F)(F)F + O: -16.8 | -15.1
CN(C)CNCCO + ClCl ⇌ CN(C)C(Cl)NCCO + Cl: -35.5 | -36.1
CN(C)CNCCO + C ⇌ CCO + CNCN(C)C: 8.7 | 5.5
CN(C)CNCCO ⇌ C=CNCN(C)C + O: 7.5 | -4.5
CN(C)CNCCO + C ⇌ CCNCN(C)C + CO: 9.9 | 6.7